Calculated isomers (isolated molecules, 298.15 K)

**C5H7ClS (±0.014 eV)**

isomer: relative enthalpy (eV)
- C=CC(=S)CCCl: 0.000
- S=C(CCl)C1CC1: 0.281
- C#CC[C@H](Cl)CS: 0.631
- SC=C=CCCCl: 0.658
- CSC=C=CCCl: 0.687
- SCC=C=CCCl: 0.699
- CSCC=C=CCl: 0.828
- C#C[C@H](Cl)CSC: 0.925

**C5H5BrN2O2S (±0.009 eV)**

- COc1sc(/C=N\O)nc1Br: 0.000
- COc1sc(/C=N/O)nc1Br: 0.017

**C9H9NO (±0.009 eV)**

- C#CC[C@H](/C=C\C#N)OC=C: 0.000
- C#CC[C@H](/C=C/C#N)OC=C: 0.004

**C15H16N4O4S (±0.015 eV)**

- COC(=O)[C@H]1c2ccnc(OC)c2CC[C@@H]1C(=O)Nc1cnns1: 0.000
- COC(=O)[C@H]1c2ccnc(OC)c2CC[C@H]1C(=O)Nc1cnns1: 0.068

**C4H6N2O2 (±0.008 eV)**

- NC(=O)/C=N/CC=O: 0.000
- NC(=O)/C=N\CC=O: 0.219

**C12H12O3 (±0.03 eV)**

- CC(C)c1cc2ccc(C(=O)O)cc2o1: 0.000
- CC(C)c1ccc2cc(C(=O)O)oc2c1: 0.271
- CC(=O)c1cc(C(=O)O)cc(C2CC2)c1: 0.745
- O=C[C@H](/C=C\C(=O)O)Cc1ccccc1: 0.960
- CC(=O)CC(=O)C(=O)Cc1ccccc1: 1.049
- O=C(O)C/C=C/c1cccc([C@H]2CO2)c1: 1.800
- O[C@H](COc1ccccc1)c1ccco1: 1.928
- CC#CCOC(=O)OCc1ccccc1: 2.254
- COc1ccc(CC#CCC(=O)O)cc1: 2.279
- C=C(CO/C=C/C=O)Oc1ccccc1: 2.802
- COc1ccc([C@H]2C=C2OC(C)=O)cc1: 3.543
- C=C[C@H](C#CC)OC(=O)Cc1ccco1: 3.566

**C6H11NO2S (±0.009 eV)**

- CSC/C=N/COC(C)=O: 0.000
- CSC/C=N\COC(C)=O: 0.140

**C6H11NOS (±0.008 eV)**

- O/N=C/[C@H]1CCCCS1: 0.000
- O/N=C\[C@H]1CCCCS1: 0.026